**Calculated bond dissociation enthalpies (isolated molecules, 298.15 K, ±0.5 kcal/mol)**

**CC(=NO)c1ccco1**

bond	radicals formed	bond dissociation enthalpy (kcal/mol)
C-H	CC(=NO)c1c[c]co1 + hydrogen atom ([H])	120.0
C-H	CC(=NO)c1[c]cco1 + hydrogen atom ([H])	119.9
C-H	CC(=NO)c1cc[c]o1 + hydrogen atom ([H])	119.7
C-C	C[C]=NO + [c]1ccco1	119.3
C-C	methyl radical ([CH3]) + ON=[C]c1ccco1	97.7
C-H	[CH2]C(=NO)c1ccco1 + hydrogen atom ([H])	90.4
O-H	CC(=N[O])c1ccco1 + hydrogen atom ([H])	83.8
N-O	CC(=[N])c1ccco1 + hydroxyl radical ([OH])	63.8

**CC(=NO)c1cccs1**

bond	radicals formed	bond dissociation enthalpy (kcal/mol)
C-H	CC(=NO)c1cc[c]s1 + hydrogen atom ([H])	117.2
C-C	C[C]=NO + [c]1cccs1	116.1
C-H	CC(=NO)c1c[c]cs1 + hydrogen atom ([H])	115.6
C-H	CC(=NO)c1[c]ccs1 + hydrogen atom ([H])	114.8
C-C	methyl radical ([CH3]) + ON=[C]c1cccs1	96.4
C-H	[CH2]C(=NO)c1cccs1 + hydrogen atom ([H])	90.8
O-H	CC(=N[O])c1cccs1 + hydrogen atom ([H])	83.8
N-O	CC(=[N])c1cccs1 + hydroxyl radical ([OH])	63.2